# Reaction enthalpies from bond strengths, computed (gas phase, 298.15 K, bond dissociation enthalpies in kcal/mol, ±0.5 kcal/mol)

N#CCC(O)CCO + Br → N#CCBr + OCCCO
Broken: C-C in N#CCC(O)CCO 80.3, Br-H in Br 87.2
Formed: C-Br in N#CCBr 58.0, C-H in OCCCO 93.5
ΔH = 167.5 - 151.5 = 16.0 kcal/mol

N#CCC(O)CCl + Cl → N#CCC(Cl)CCl + O
Broken: C-O in N#CCC(O)CCl 96.3, Cl-H in Cl 103.0
Formed: C-Cl in N#CCC(Cl)CCl 82.8, O-H in O 118.6
ΔH = 199.3 - 201.4 = -2.1 kcal/mol